## Bond lengths and angles, calculated (gas phase, atoms numbered as in the SMILES, hydrogens last)

### C#C[C@H]1C[C@H](CC(=O)c2ccncn2)[C@H](N)CC[C@@H]1OC(F)(F)F

bond: length (Å)
C1#C2: 1.206
C2-C3: 1.465
C3-C4: 1.538
C4-C5: 1.533
C5-C6: 1.530
C6-C7: 1.504
C7=O8: 1.214
C7-C9: 1.508
C9:C10: 1.389
C10:C11: 1.385
C11:N12: 1.337
N12:C13: 1.332
C13:N14: 1.333
C5-C15: 1.544
C15-N16: 1.466
C15-C17: 1.529
C17-C18: 1.530
C18-C19: 1.519
C19-O20: 1.454
O20-C21: 1.333
C21-F22: 1.341
C21-F23: 1.322
C21-F24: 1.340
C19-C3: 1.532
N14:C9: 1.335
C1-H25: 1.062
C3-H26: 1.092
C4-H27: 1.093
C4-H28: 1.091
C5-H29: 1.091
C6-H30: 1.095
C6-H31: 1.087
C10-H32: 1.079
C11-H33: 1.082
C13-H34: 1.082
C15-H35: 1.091
N16-H36: 1.014
N16-H37: 1.012
C17-H38: 1.092
C17-H39: 1.092
C18-H40: 1.090
C18-H41: 1.093
C19-H42: 1.089

angle: value (degrees)
C1-C2-C3: 178.9
C2-C3-C4: 111.5
C2-C3-C19: 109.1
C4-C3-C19: 114.8
C3-C4-C5: 114.9
C4-C5-C6: 108.8
C4-C5-C15: 114.8
C6-C5-C15: 110.9
C5-C6-C7: 112.6
C6-C7-O8: 122.5
C6-C7-C9: 118.4
O8-C7-C9: 119.0
C7-C9-C10: 119.7
C7-C9-N14: 118.3

### C#C[C@H]1C[C@H](C[C@H](O)COc2cnsn2)CSC[C@H]1C(N)=O

bond: length (Å)
C1#C2: 1.207
C2-C3: 1.464
C3-C4: 1.534
C4-C5: 1.529
C5-C6: 1.531
C6-C7: 1.525
C7-O8: 1.417
C7-C9: 1.521
C9-O10: 1.444
O10-C11: 1.329
C11:C12: 1.430
C12:N13: 1.313
N13:S14: 1.632
S14:N15: 1.641
C5-C16: 1.528
C16-S17: 1.832
S17-C18: 1.803
C18-C19: 1.543
C19-C20: 1.528
C20-N21: 1.357
C20=O22: 1.220
C19-C3: 1.549
N15:C11: 1.314
C1-H23: 1.062
C3-H24: 1.092
C4-H25: 1.092
C4-H26: 1.094
C5-H27: 1.089
C6-H28: 1.093
C6-H29: 1.093
C7-H30: 1.096
O8-H31: 0.965
C9-H32: 1.087
C9-H33: 1.091
C12-H34: 1.078
C16-H35: 1.092
C16-H36: 1.089
C18-H37: 1.086
C18-H38: 1.089
C19-H39: 1.091
N21-H40: 1.005
N21-H41: 1.005

angle: value (degrees)
C1-C2-C3: 179.7
C2-C3-C4: 110.3
C2-C3-C19: 111.0
C4-C3-C19: 114.0
C3-C4-C5: 114.9
C4-C5-C6: 111.0
C4-C5-C16: 113.2
C6-C5-C16: 108.0
C5-C6-C7: 116.5
C6-C7-O8: 105.3
C6-C7-C9: 111.5
O8-C7-C9: 113.3
C7-C9-O10: 113.2
C9-O10-C11: 118.4